# Computed geometry (gas phase, Å, at the energy minimum)

## N#CC[C@H](Cl)CCc1ccc(Cl)cc1, C11H11Cl2N

25
C11H11Cl2N
N 2.661 -0.894 -2.817
C 1.559 -0.586 -2.983
C 0.161 -0.185 -3.147
C -0.461 0.173 -1.799
Cl -2.200 0.507 -2.088
C 0.205 1.365 -1.140
C -0.351 1.692 0.247
C -0.238 0.528 1.195
C -1.362 -0.206 1.568
C -1.255 -1.311 2.407
C -0.004 -1.685 2.873
Cl 0.145 -3.060 3.914
C 1.134 -0.972 2.518
C 1.008 0.129 1.681
H -0.389 -1.003 -3.609
H 0.113 0.673 -3.818
H -0.437 -0.691 -1.138
H 0.108 2.233 -1.796
H 1.270 1.133 -1.057
H 0.199 2.547 0.643
H -1.395 1.993 0.158
H -2.336 0.086 1.196
H -2.129 -1.877 2.695
H 2.099 -1.277 2.894
H 1.895 0.684 1.404

Rotational constants (GHz): 0.809, 0.273, 0.242

## N#CCC[C@H](Cl)CC(=O)O, C6H8ClNO2

18
C6H8ClNO2
N -3.727 1.746 -1.249
C -3.057 1.140 -0.528
C -2.182 0.386 0.368
C -0.713 0.559 -0.014
C 0.214 -0.237 0.885
Cl 0.120 0.393 2.566
C 1.662 -0.172 0.438
C 1.891 -0.956 -0.827
O 1.099 -1.703 -1.340
O 3.122 -0.740 -1.320
H -2.354 0.726 1.388
H -2.463 -0.667 0.318
H -0.566 0.210 -1.037
H -0.439 1.613 0.028
H -0.109 -1.274 0.940
H 2.314 -0.593 1.204
H 1.982 0.859 0.288
H 3.205 -1.290 -2.110

Rotational constants (GHz): 1.331, 0.637, 0.462

## N#CCC[C@H](Cl)c1ccc(F)cc1, C10H9ClFN

22
C10H9ClFN
N 1.313 1.800 -2.907
C 1.424 0.781 -2.372
C 1.555 -0.479 -1.640
C 2.119 -0.265 -0.231
C 1.278 0.713 0.582
Cl 2.028 0.870 2.208
C -0.163 0.302 0.691
C -1.140 1.045 0.034
C -2.473 0.648 0.057
C -2.804 -0.500 0.749
F -4.086 -0.892 0.781
C -1.859 -1.261 1.417
C -0.534 -0.852 1.382
H 2.205 -1.144 -2.206
H 0.569 -0.940 -1.588
H 2.144 -1.227 0.280
H 3.140 0.110 -0.289
H 1.338 1.705 0.141
H -0.859 1.939 -0.507
H -3.242 1.214 -0.447
H -2.166 -2.146 1.953
H 0.215 -1.423 1.913

Rotational constants (GHz): 0.912, 0.476, 0.362

## N#CCC[C@H](O)Cl, C4H6ClNO

13
C4H6ClNO
N -2.101 2.017 -0.185
C -1.745 0.951 0.085
C -1.234 -0.378 0.424
C 0.256 -0.336 0.772
C 1.083 0.172 -0.385
O 0.904 -0.688 -1.457
Cl 2.818 0.230 0.114
H -1.803 -0.762 1.268
H -1.402 -1.037 -0.425
H 0.594 -1.342 1.017
H 0.429 0.304 1.635
H 0.838 1.202 -0.640
H 1.363 -0.334 -2.222

Rotational constants (GHz): 4.250, 1.085, 1.057

## N#CCCC[C@H](Cl)CN, C6H11ClN2

20
C6H11ClN2
N -3.908 0.804 0.254
C -3.247 -0.077 0.604
C -2.378 -1.181 1.015
C -1.100 -1.246 0.176
C -0.255 0.010 0.317
C 1.005 -0.003 -0.524
Cl 2.077 -1.358 0.005
C 1.783 1.292 -0.427
N 2.907 1.288 -1.350
H -2.943 -2.108 0.929
H -2.132 -1.046 2.068
H -0.527 -2.115 0.496
H -1.363 -1.399 -0.872
H -0.842 0.879 0.008
H 0.017 0.160 1.365
H 0.783 -0.216 -1.568
H 1.105 2.097 -0.717
H 2.058 1.450 0.623
H 3.379 2.181 -1.333
H 3.581 0.589 -1.069

Rotational constants (GHz): 2.510, 0.602, 0.502

## N#CCCC[C@H](Cl)[N+](=O)[O-], C5H7ClN2O2

17
C5H7ClN2O2
N -3.060 1.103 0.656
C -1.933 1.140 0.911
C -0.498 1.126 1.195
C 0.074 -0.295 1.145
C -0.236 -1.056 -0.142
C 0.245 -0.355 -1.397
Cl -0.000 -1.345 -2.826
N 1.719 -0.054 -1.243
O 1.999 1.120 -1.042
O 2.498 -0.984 -1.255
H -0.334 1.560 2.180
H 0.004 1.772 0.475
H -0.328 -0.873 1.976
H 1.152 -0.230 1.296
H -1.311 -1.195 -0.254
H 0.228 -2.041 -0.110
H -0.221 0.608 -1.567

Rotational constants (GHz): 1.624, 0.765, 0.613